Bond dissociation enthalpy by substituent, computed (gas phase, 298.15 K, machine-learned potential, ±0.02 eV)

| substituent | molecule | product | bond dissociation enthalpy (eV) |
| --- | --- | --- | --- |
| ethyl | CCN1CCN(C(C)=O)CC1 | CCN1C[CH]N(C(C)=O)CC1 + [H] | 4.035 |
| aminomethyl | CC(=O)N1CCN(CN)CC1 | CC(=O)N1[CH]CN(CN)CC1 + [H] | 4.036 |
| hydroxymethyl | CC(=O)N1CCN(CO)CC1 | CC(=O)N1[CH]CN(CO)CC1 + [H] | 4.037 |
| benzyl | CC(=O)N1CCN(Cc2ccccc2)CC1 | CC(=O)N1[CH]CN(Cc2ccccc2)CC1 + [H] | 4.037 |
| H | CC(=O)N1CCNCC1 | CC(=O)N1[CH]CNCC1 + [H] | 4.038 |
| isopropyl | CC(=O)N1CCN(C(C)C)CC1 | CC(=O)N1[CH]CN(C(C)C)CC1 + [H] | 4.042 |
| acetyl | CC(=O)N1CCN(C(C)=O)CC1 | CC(=O)N1[CH]CN(C(C)=O)CC1 + [H] | 4.080 |
| vinyl | C=CN1CCN(C(C)=O)CC1 | C=CN1C[CH]N(C(C)=O)CC1 + [H] | 4.088 |
| phenyl | CC(=O)N1CCN(c2ccccc2)CC1 | CC(=O)N1[CH]CN(c2ccccc2)CC1 + [H] | 4.089 |
| cyclopropyl | CC(=O)N1CCN(C2CC2)CC1 | CC(=O)N1[CH]CN(C2CC2)CC1 + [H] | 4.090 |
| amino | CC(=O)N1CCN(N)CC1 | CC(=O)N1[CH]CN(N)CC1 + [H] | 4.110 |
| carboxy | CC(=O)N1CCN(C(=O)O)CC1 | CC(=O)N1[CH]CN(C(=O)O)CC1 + [H] | 4.121 |